# Computed reaction enthalpies from bond strengths (gas phase, 298.15 K, bond dissociation enthalpies in kJ/mol, from a machine-learned potential, ±2 kJ/mol)

CC(=O)CC=[O+][O-] + hydrogen peroxide, OO → methanol, CO + O=C(O)CC=[O+][O-]: ΔH -282 kJ/mol
  broken: C-C in CC(=O)CC=[O+][O-] 364, O-O in hydrogen peroxide, OO 210
  formed: C-O in methanol, CO 384, C-O in O=C(O)CC=[O+][O-] 472

Cc1nc(CO)no1 + hydrogen fluoride, F → fluoromethane, CF + OCc1ncon1: ΔH 91 kJ/mol
  broken: C-C in Cc1nc(CO)no1 480, F-H in hydrogen fluoride, F 570
  formed: C-F in fluoromethane, CF 461, C-H in OCc1ncon1 498